Conformers of CC(=O)N[C@H]1CC[C@@H]1C(=O)Nc1cnccn1 (computed, isolated molecules, atoms numbered as in the SMILES, hydrogens last, ±0.4 kJ/mol):

conformer	shape	energy above the lowest (kJ/mol)
1	C1-C2-N4-C5 -179°; C2-N4-C5-C6 -168°; C7-C8-C9-O10 11°; C8-C9-N11-C12 179°; C9-N11-C12-C13 5°; hydrogen bond N11-H···O3 1.93 Å	0.0
2	C1-C2-N4-C5 -179°; C2-N4-C5-C6 -168°; C7-C8-C9-O10 13°; C8-C9-N11-C12 -179°; C9-N11-C12-C13 1°; hydrogen bond N11-H···O3 1.88 Å	0.0
3	C1-C2-N4-C5 180°; C2-N4-C5-C6 -170°; C7-C8-C9-O10 19°; C8-C9-N11-C12 180°; C9-N11-C12-C13 4°; hydrogen bond N11-H···O3 1.84 Å	0.0
4	C1-C2-N4-C5 171°; C2-N4-C5-C6 64°; C7-C8-C9-O10 -158°; C8-C9-N11-C12 178°; C9-N11-C12-C13 0°	14.7
5	C1-C2-N4-C5 173°; C2-N4-C5-C6 62°; C7-C8-C9-O10 -158°; C8-C9-N11-C12 178°; C9-N11-C12-C13 0°	14.8